**Conformers, computed (isolated molecules, atoms numbered as in the SMILES, hydrogens last, ±0.4 kJ/mol)**

C#Cc1cccc(N(C(=O)Cc2ncc(OC)c(C)n2)C(F)F)c1:

conformer: shape | ΔE (kJ/mol)
- 1: C6-C7-N8-C9 -107°; C7-N8-C9-O10 -176°; N8-C9-C11-C12 54°; C9-C11-C12-N13 47°; C14-C15-O16-C17 1° | 0.00
- 2: C6-C7-N8-C9 106°; C7-N8-C9-O10 176°; N8-C9-C11-C12 -55°; C9-C11-C12-N13 137°; C14-C15-O16-C17 0° | 1.46
- 3: C6-C7-N8-C9 -94°; C7-N8-C9-O10 -179°; N8-C9-C11-C12 -93°; C9-C11-C12-N13 13°; C14-C15-O16-C17 0° | 5.61
- 4: C6-C7-N8-C9 78°; C7-N8-C9-O10 -176°; N8-C9-C11-C12 -110°; C9-C11-C12-N13 39°; C14-C15-O16-C17 0° | 7.85

CC(C)(C)/C=C(/C[Si](C)(C)c1nn[nH]n1)NC(=O)c1cnc[nH]1:

- 1: C1-C2-C5-C6 -137°; C5-C6-C7-Si8 107°; C6-C7-Si8-C9 -173°; C7-Si8-C11-N12 -147°; C5-C6-N16-C17 -71° | 0.00
- 2: C1-C2-C5-C6 -71°; C5-C6-C7-Si8 -103°; C6-C7-Si8-C9 53°; C7-Si8-C11-N12 -80°; C5-C6-N16-C17 -148° | 3.01
- 3: C1-C2-C5-C6 -119°; C5-C6-C7-Si8 101°; C6-C7-Si8-C9 -94°; C7-Si8-C11-N12 -69°; C5-C6-N16-C17 176° | 6.85
- 4: C1-C2-C5-C6 121°; C5-C6-C7-Si8 108°; C6-C7-Si8-C9 74°; C7-Si8-C11-N12 55°; C5-C6-N16-C17 149° | 17.37